**Reaction energies (calculated, isolated molecules, 298.15 K, ±0.7 kcal/mol)**

reaction: reaction enthalpy (kcal/mol) | ΔG (kcal/mol)
- OCCCC(=S)OCC1CCC1 + hydrogen ([H][H]) = CCC(C)COC(=S)CCCO: -36.1 | -28.5
- OCCCC(=S)OCC1CCC1 + methane (C) = CC(=S)OCC1CCC1 + 1-propanol (CCCO): 3.8 | -0.1
- OCCCC(=S)OCC1CCC1 = C=CCC(=S)OCC1CCC1 + water (O): 10.1 | -1.9
- OCCCC(=S)OCC1CCC1 + chlorine (ClCl) = OCCCC(=S)OCC1(Cl)CCC1 + hydrogen chloride (Cl): -33.2 | -31.9
- OCCCC(=S)OCC1CCC1 = O=CCCC(=S)OCC1CCC1 + hydrogen ([H][H]): 16.7 | 7.6
- OCCCC(=S)OCC1CCC1 + methane (C) = methylcyclobutane (CC1CCC1) + COC(=S)CCCO: 5.7 | 3.3
- OCCCC(=S)OCC1CCC1 + hydrogen ([H][H]) = CCCCCOC(=S)CCCO: -33.2 | -26.0
- OCCCC(=S)OCC1CCC1 + chlorine (ClCl) = OCCCC(=S)OCC1CCC1Cl + hydrogen chloride (Cl): -32.0 | -31.4
- OCCCC(=S)OCCF = C=CCC(=S)OCCF + water (O): 10.1 | -1.9
- OCCCC(=S)OCCF = O=CCCC(=S)OCCF + hydrogen ([H][H]): 16.6 | 7.5
- OCCCC(=S)OCCF + methane (C) = CCF + COC(=S)CCCO: 3.3 | 1.2
- OCCCC(=S)OCCF + chlorine (ClCl) = OC(Cl)CCC(=S)OCCF + hydrogen chloride (Cl): -33.9 | -33.1
- OCCCC(=S)OCCF + methane (C) = CCCC(=S)OCCF + methanol (CO): 6.6 | 3.8
- OCCCC(=S)OCCF + chlorine (ClCl) = OCCCC(=S)OC(Cl)CF + hydrogen chloride (Cl): -26.9 | -26.7